Acidities (calculated, gas phase, 298.15 K, ±0.5 kcal/mol)

CCC(CCNC(C)=O)CC(F)(F)F:

ion formed	atom	deprotonation enthalpy (kcal/mol)
CCC(CC[N-]C(C)=O)CC(F)(F)F	N	354.3
[CH2-]C(=O)NCCC(CC)CC(F)(F)F	C	370.1

C=CN1CCC(NC(C)=O)CC1:

ion formed	atom	deprotonation enthalpy (kcal/mol)
C=CN1CCC([N-]C(C)=O)CC1	N	354.7
C=CN1CCC(NC([CH2-])=O)CC1	C	373.1

SC=CC1CO1:

ion formed	atom	deprotonation enthalpy (kcal/mol)
[S-]C=CC1CO1	S	338.4

O=[N+]([O-])c1cc2cccc(C3CC3)c2[nH]1:

ion formed	atom	deprotonation enthalpy (kcal/mol)
O=[N+]([O-])c1cc2cccc(C3CC3)c2[n-]1	N	331.5

C=CCC(C)(O)OC:

ion formed	atom	deprotonation enthalpy (kcal/mol)
C=CCC(C)([O-])OC	O	362.6

CC(=O)NN1CCN=N1:

ion formed	atom	deprotonation enthalpy (kcal/mol)
CC(=O)[N-]N1CCN=N1	N	344.0
[CH2-]C(=O)NN1CCN=N1	C	366.9

N=CCC(N)=O:

ion formed	atom	deprotonation enthalpy (kcal/mol)
N=C[CH-]C(N)=O	C	349.3
N=CCC([NH-])=O	N	354.5

N#CCc1ncccc1C1CC1:

ion formed	atom	deprotonation enthalpy (kcal/mol)
N#C[CH-]c1ncccc1C1CC1	C	347.9

OB(O)C1OC1c1ccc(F)cc1:

ion formed	atom	deprotonation enthalpy (kcal/mol)
[O-]B(O)C1OC1c1ccc(F)cc1	O	350.0